**Conformers (calculated, gas phase, atoms numbered as in the SMILES, hydrogens last, machine-learned potential, ±0.4 kJ/mol)**

O=[N+]([O-])c1ccc(/C=C/[C@@H]2C[C@@H]2S)cc1

| conformer | shape | ΔE (kJ/mol) |
| --- | --- | --- |
| 1 | O1-N2-C4-C5 -179°; C6-C7-C8-C9 12°; C8-C9-C10-C11 -146°; C11-C12-S13-H24 -144° | 0.00 |
| 2 | O1-N2-C4-C5 180°; C6-C7-C8-C9 -7°; C8-C9-C10-C11 -147°; C11-C12-S13-H24 -143° | 0.10 |
| 3 | O1-N2-C4-C5 0°; C6-C7-C8-C9 -9°; C8-C9-C10-C11 -147°; C11-C12-S13-H24 72° | 2.56 |
| 4 | O1-N2-C4-C5 180°; C6-C7-C8-C9 161°; C8-C9-C10-C11 -20°; C11-C12-S13-H24 -47° | 12.24 |

O=[N+]([O-])c1ccc(/C=C/[C@@H]2C[C@H]2S)cc1

| conformer | shape | ΔE (kJ/mol) |
| --- | --- | --- |
| 1 | O1-N2-C4-C5 -179°; C6-C7-C8-C9 -8°; C8-C9-C10-C11 -148°; C11-C12-S13-H24 145° | 0.00 |
| 2 | O1-N2-C4-C5 -180°; C6-C7-C8-C9 -167°; C8-C9-C10-C11 -144°; C11-C12-S13-H24 -71° | 1.03 |
| 3 | O1-N2-C4-C5 -178°; C6-C7-C8-C9 -18°; C8-C9-C10-C11 -15°; C11-C12-S13-H24 146° | 4.97 |
| 4 | O1-N2-C4-C5 -180°; C6-C7-C8-C9 -16°; C8-C9-C10-C11 -20°; C11-C12-S13-H24 -73° | 5.42 |

O=[N+]([O-])c1ccc(/C=C\[C@@H]2C[C@@H]2S)cc1

| conformer | shape | ΔE (kJ/mol) |
| --- | --- | --- |
| 1 | O1-N2-C4-C5 -1°; C6-C7-C8-C9 -38°; C8-C9-C10-C11 -166°; C11-C12-S13-H24 -136° | 0.00 |
| 2 | O1-N2-C4-C5 1°; C6-C7-C8-C9 -37°; C8-C9-C10-C11 -169°; C11-C12-S13-H24 78° | 1.35 |
| 3 | O1-N2-C4-C5 180°; C6-C7-C8-C9 142°; C8-C9-C10-C11 -163°; C11-C12-S13-H24 76° | 1.41 |
| 4 | O1-N2-C4-C5 1°; C6-C7-C8-C9 -149°; C8-C9-C10-C11 136°; C11-C12-S13-H24 -149° | 5.97 |

O=[N+]([O-])c1ccc(/C=C\[C@@H]2C[C@H]2S)cc1

| conformer | shape | ΔE (kJ/mol) |
| --- | --- | --- |
| 1 | O1-N2-C4-C5 0°; C6-C7-C8-C9 -37°; C8-C9-C10-C11 -166°; C11-C12-S13-H24 -78° | 0.00 |
| 2 | O1-N2-C4-C5 0°; C6-C7-C8-C9 -145°; C8-C9-C10-C11 119°; C11-C12-S13-H24 153° | 3.75 |
| 3 | O1-N2-C4-C5 -179°; C6-C7-C8-C9 148°; C8-C9-C10-C11 -173°; C11-C12-S13-H24 29° | 6.10 |
| 4 | O1-N2-C4-C5 0°; C6-C7-C8-C9 146°; C8-C9-C10-C11 -45°; C11-C12-S13-H24 -75° | 6.27 |

OB(O)[C@@H]1C[C@@H]1/C=C/C1CCC1

| conformer | shape | ΔE (kJ/mol) |
| --- | --- | --- |
| 1 | H13-O1-B2-O3 -1°; O1-B2-O3-H14 179°; O1-B2-C4-C5 17°; C5-C6-C7-C8 149°; C7-C8-C9-C10 -126° | 0.00 |
| 2 | H13-O1-B2-O3 179°; O1-B2-O3-H14 -1°; O1-B2-C4-C5 -164°; C5-C6-C7-C8 147°; C7-C8-C9-C10 114° | 1.77 |
| 3 | H13-O1-B2-O3 1°; O1-B2-O3-H14 -175°; O1-B2-C4-C5 -94°; C5-C6-C7-C8 162°; C7-C8-C9-C10 -130° | 5.63 |

OB(O)[C@@H]1C[C@@H]1/C=C\C1CCC1

| conformer | shape | ΔE (kJ/mol) |
| --- | --- | --- |
| 1 | H13-O1-B2-O3 0°; O1-B2-O3-H14 -170°; O1-B2-C4-C5 -124°; C5-C6-C7-C8 -138°; C7-C8-C9-C10 126° | 0.00 |
| 2 | H13-O1-B2-O3 0°; O1-B2-O3-H14 -2°; O1-B2-C4-C5 -161°; C5-C6-C7-C8 152°; C7-C8-C9-C10 130° | 13.06 |
| 3 | H13-O1-B2-O3 0°; O1-B2-O3-H14 -2°; O1-B2-C4-C5 -161°; C5-C6-C7-C8 149°; C7-C8-C9-C10 -128° | 13.09 |
| 4 | H13-O1-B2-O3 174°; O1-B2-O3-H14 177°; O1-B2-C4-C5 -10°; C5-C6-C7-C8 151°; C7-C8-C9-C10 73° | 20.78 |